# Calculated enthalpies of isomers (gas phase, 298.15 K)

## C11H15NO5 (±0.03 eV)

isomer: ΔH relative to the lowest isomer listed (eV)
CCO[C@H]1[C@H](C#C[N+](=O)[O-])CC[C@@H]1C(=O)OC: 2.310
O=[N+]([O-])c1ccc(COCOCCCO)cc1: 0.729
COC(CO)(Cc1ccc([N+](=O)[O-])cc1)OC: 0.540
COC[C@](O)(Cc1ccc([N+](=O)[O-])cc1)OC: 0.514
COCC[C@H](O)[C@H](O)c1ccc([N+](=O)[O-])cc1: 0.305
CO[C@](O)(CCCO)c1ccc([N+](=O)[O-])cc1: 0.000

## C9H17NO (±0.02 eV)

COC[C@H]1CCC=C[C@@H]1CN: 0.341
NC[C@H]1C=CCC[C@@H]1CCO: 0.000

## C15H23N3O5 (±0.014 eV)

COc1oc(NC(=O)N[C@H]2C[C@H]3C[C@H](C(C)C)OC[C@@H]32)nc1O: 0.465
COc1oc(NC(=O)N[C@H]2C[C@H]3C[C@@H](C(C)C)OC[C@@H]32)nc1O: 0.347
COc1oc(NC(=O)N[C@H]2C[C@H]3C[C@H](C(C)C)OC[C@H]32)nc1O: 0.033
COc1oc(NC(=O)N[C@H]2C[C@H]3C[C@@H](C(C)C)OC[C@H]32)nc1O: 0.000

## C12H12N8 (±0.013 eV)

C(=N/c1c[nH]c2ccc3c(c12)NCNC3)/n1cnnn1: 0.148
C(=N\c1c[nH]c2ccc3c(c12)NCNC3)/n1cnnn1: 0.000

## C10H7F3N2O (±0.011 eV)

N#Cc1ccc([C@H]2C[N@@]2OC(F)(F)F)cc1: 0.067
N#Cc1ccc([C@H]2C[N@]2OC(F)(F)F)cc1: 0.000

## C9H16BFN2O4 (±0.012 eV)

N#C[C@]1(CCCO)C[C@@H](B(O)O)[C@@](F)(NO)C1: 0.129
N#C[C@]1(CCCO)C[C@H](B(O)O)[C@](F)(NO)C1: 0.115
N#C[C@]1(CCCO)C[C@H](B(O)O)[C@@](F)(NO)C1: 0.056
N#C[C@]1(CCCO)C[C@@H](B(O)O)[C@](F)(NO)C1: 0.000